Bonds broken and formed, computed (isolated molecules, 298.15 K, bond dissociation enthalpies in kJ/mol, from a machine-learned potential, ±2 kJ/mol)

CSCNC(=O)OCS + OO -> OOCS + CSCNC(=O)O: ΔH -18.0 kJ/mol
  broken: O-C in CSCNC(=O)OCS 416.7, O-O in OO 209.5
  formed: O-O in OOCS 187.2, C-O in CSCNC(=O)O 457.0

CSCNC(=O)OC[N+](=O)[O-] + ClCl -> Cl + CSCNC(=O)OC(Cl)[N+](=O)[O-]: ΔH -96.1 kJ/mol
  broken: H-C in CSCNC(=O)OC[N+](=O)[O-] 417.0, Cl-Cl in ClCl 242.0
  formed: H-Cl in Cl 431.1, C-Cl in CSCNC(=O)OC(Cl)[N+](=O)[O-] 324.0

CSCOC(=O)NCC(=O)O + [H][H] -> O=CNCC(=O)O + CSCO: ΔH 4.8 kJ/mol
  broken: C-O in CSCOC(=O)NCC(=O)O 404.5, H-H in [H][H] 435.4
  formed: C-H in O=CNCC(=O)O 397.6, O-H in CSCO 437.5